Reaction energies, calculated (isolated molecules, 298.15 K, ±0.6 to 1.2 kcal/mol)

reaction: type; ΔH (kcal/mol)
- Fc1nc(Cl)cs1 + O[N+](=O)[O-] (nitric acid) ⇌ O=[N+]([O-])c1sc(F)nc1Cl + O (water): nitration of the aromatic ring with nitric acid; -20.3
- Fc1nc(Cl)cs1 + ClCl (chlorine) ⇌ Fc1nc(Cl)c(Cl)s1 + Cl (hydrogen chloride): chlorination of the aromatic ring; -23.4
- Fc1ccc2nc(Cl)[nH]c2c1 + O[N+](=O)[O-] (nitric acid) ⇌ O=[N+]([O-])c1cc2nc(Cl)[nH]c2cc1F + O (water): nitration of the aromatic ring with nitric acid; -22.8
- Fc1ccc2nc(Cl)[nH]c2c1 + O[N+](=O)[O-] (nitric acid) ⇌ O=[N+]([O-])c1c(F)ccc2nc(Cl)[nH]c12 + O (water): nitration of the aromatic ring with nitric acid; -25.6
- Fc1ccc2nc(Cl)[nH]c2c1 + ClCl (chlorine) ⇌ Fc1cc2[nH]c(Cl)nc2cc1Cl + Cl (hydrogen chloride): chlorination of the aromatic ring; -25.9
- Fc1ccc2nc(Cl)[nH]c2c1 + ClCl (chlorine) ⇌ Fc1ccc2nc(Cl)[nH]c2c1Cl + Cl (hydrogen chloride): chlorination of the aromatic ring; -26.8
- COc1cc(Br)cc(-c2ccccc2)c1 + ClCl (chlorine) ⇌ COc1cc(-c2ccccc2)cc(Br)c1Cl + Cl (hydrogen chloride): chlorination of the aromatic ring; -25.4
- COc1cc(Br)cc(-c2ccccc2)c1 + Cl (hydrogen chloride) ⇌ COc1cc(Cl)cc(-c2ccccc2)c1 + Br (hydrogen bromide): exchange of bromine for chlorine; 1.1
- COc1cc(Br)cc(-c2ccccc2)c1 + O[N+](=O)[O-] (nitric acid) ⇌ COc1cc(Br)cc(-c2ccccc2)c1[N+](=O)[O-] + O (water): nitration of the aromatic ring with nitric acid; -22.7
- COc1cc(Br)cc(-c2ccccc2)c1 + ClCl (chlorine) ⇌ ClCOc1cc(Br)cc(-c2ccccc2)c1 + Cl (hydrogen chloride): chlorination of a saturated carbon; -29.9
- CCc1ccc(Br)nc1 + ClCl (chlorine) ⇌ ClCCc1ccc(Br)nc1 + Cl (hydrogen chloride): chlorination of a saturated carbon; -28.2
- CCc1ccc(Br)nc1 + C (methane) ⇌ CC (ethane) + Cc1ccc(Br)nc1: exchange of groups with methane; 2.7
- CCc1ccc(Br)nc1 + O[N+](=O)[O-] (nitric acid) ⇌ CCc1cnc(Br)cc1[N+](=O)[O-] + O (water): nitration of the aromatic ring with nitric acid; -25.2
- CCc1ccc(Br)nc1 + Cl (hydrogen chloride) ⇌ CCc1ccc(Cl)nc1 + Br (hydrogen bromide): exchange of bromine for chlorine; 0.6
- O=C(NC1CCCNC1)C12CCc3nccnc3CC1CCCN2 + ClCl (chlorine) ⇌ O=C(NC1CCCNC1)C12CCc3nccnc3C(Cl)C1CCCN2 + Cl (hydrogen chloride): chlorination of a saturated carbon; -20.6
- O=C(NC1CCCNC1)C12CCc3nccnc3CC1CCCN2 + ClCl (chlorine) ⇌ O=C(NC1CCCNC1)C12CCc3ncc(Cl)nc3CC1CCCN2 + Cl (hydrogen chloride): chlorination of the aromatic ring; -26.7
- O=C(NC1CCCNC1)C12CCc3nccnc3CC1CCCN2 + O (water) ⇌ NC1CCCNC1 + O=C(O)C12CCc3nccnc3CC1CCCN2: hydrolysis of the C(=O)-N bond; 8.7
- CC(=O)Nc1cnccn1 + O[N+](=O)[O-] (nitric acid) ⇌ CC(=O)Nc1cncc([N+](=O)[O-])n1 + O (water): nitration of the aromatic ring with nitric acid; -26.6
- CC(=O)Nc1cnccn1 + O[N+](=O)[O-] (nitric acid) ⇌ CC(=O)Nc1cnc([N+](=O)[O-])cn1 + O (water): nitration of the aromatic ring with nitric acid; -27.1
- CC(=O)Nc1cnccn1 + C (methane) ⇌ CC (ethane) + O=CNc1cnccn1: exchange of groups with methane; 9.0
- CC(=O)Nc1cnccn1 + ClCl (chlorine) ⇌ CC(=O)Nc1nccnc1Cl + Cl (hydrogen chloride): chlorination of the aromatic ring; -27.6
- C#CC[SiH2]OCC(=C)C + [H][H] (hydrogen) ⇌ C=CC[SiH2]OCC(=C)C: hydrogenation of the C#C bond to C=C; -38.8
- C#CC[SiH2]OCC(=C)C + Cl (hydrogen chloride) ⇌ C#CC[SiH2]OCC(C)(C)Cl: addition of hydrogen chloride to the C=C bond; -18.3
- C#CC[SiH2]OCC(=C)C + ClCl (chlorine) ⇌ C#CC(Cl)[SiH2]OCC(=C)C + Cl (hydrogen chloride): chlorination of a saturated carbon; -24.5
- C#CC[SiH2]OCC(=C)C + C (methane) ⇌ C#CC[SiH2]OCC + C=CC (propene): exchange of groups with methane; 5.3
- C=CCC(O)CC(=O)OC ⇌ C=CCC=CC(=O)OC + O (water): loss of water; 12.0
- C=CCC(O)CC(=O)OC ⇌ C=CCC(=O)CC(=O)OC + [H][H] (hydrogen): loss of hydrogen from the alcohol; 18.8
- C=CCC(O)CC(=O)OC + C (methane) ⇌ C=CCC (1-butene) + COC(=O)CCO: exchange of groups with methane; 7.2
- C=CCC(O)CC(=O)OC ⇌ C=CC=CCC(=O)OC + O (water): loss of water; 9.5